Computed bonds broken and formed (isolated molecules, 298.15 K, bond dissociation enthalpies in kJ/mol, ±2 kJ/mol):

C=CC(=O)Cc1ccc(F)cc1 + ClCl → Fc1ccc(CCl)cc1 + C=CC(=O)Cl
Broken: C-C in C=CC(=O)Cc1ccc(F)cc1 297, Cl-Cl in ClCl 242
Formed: C-Cl in Fc1ccc(CCl)cc1 300, C-Cl in C=CC(=O)Cl 350
ΔH = 539 - 650 = -111 kJ/mol

C=CC(=O)Cc1ccc([N+](=O)[O-])cc1 + CCl → C[N+](=O)[O-] + C=CC(=O)Cc1ccc(Cl)cc1
Broken: N-C in C=CC(=O)Cc1ccc([N+](=O)[O-])cc1 309, C-Cl in CCl 350
Formed: N-C in C[N+](=O)[O-] 253, C-Cl in C=CC(=O)Cc1ccc(Cl)cc1 406
ΔH = 659 - 659 = 0 kJ/mol

C=CC(=O)Cc1ccccc1 + Br → C=CC(=O)Br + Cc1ccccc1
Broken: C-C in C=CC(=O)Cc1ccccc1 297, Br-H in Br 365
Formed: C-Br in C=CC(=O)Br 287, C-H in Cc1ccccc1 375
ΔH = 662 - 662 = 0 kJ/mol

C=CC(=O)Cc1cccs1 + F → C=CC(=O)CF + c1ccsc1
Broken: C-C in C=CC(=O)Cc1cccs1 424, F-H in F 570
Formed: C-F in C=CC(=O)CF 435, C-H in c1ccsc1 493
ΔH = 994 - 928 = 66 kJ/mol

C=CC=CC(=O)CC=C + O → C=CCC(=O)C=CC(=C)O + [H][H]
Broken: C-H in C=CC=CC(=O)CC=C 409, O-H in O 496
Formed: C-O in C=CCC(=O)C=CC(=C)O 414, H-H in [H][H] 435
ΔH = 905 - 849 = 56 kJ/mol

C=CCC(=O)C=CCN + S → C=CCC(=O)S + C=CCN
Broken: C-C in C=CCC(=O)C=CCN 404, S-H in S 380
Formed: C-S in C=CCC(=O)S 310, C-H in C=CCN 466
ΔH = 784 - 776 = 8 kJ/mol

C=CCC(=O)C=Cc1ccc(C)cc1 + BrBr → Cc1ccc(C=CC(=O)CBr)cc1 + C=CBr
Broken: C-C in C=CCC(=O)C=Cc1ccc(C)cc1 393, Br-Br in BrBr 192
Formed: C-Br in Cc1ccc(C=CC(=O)CBr)cc1 262, C-Br in C=CBr 334
ΔH = 585 - 596 = -11 kJ/mol